Bond strengths of CC(C)(C)c1cc(=O)c2ccccc2o1 (computed, gas phase, 298.15 K, ±3 kJ/mol):

bond: radicals formed, bond dissociation enthalpy (kJ/mol)
- C-C: [CH3] (methyl radical) + C[C](C)c1cc(=O)c2ccccc2o1, 316
- C-C: C[C](C)C (tert-butyl radical) + O=c1c[c]oc2ccccc12, 431
- C-H: [CH2]C(C)(C)c1cc(=O)c2ccccc2o1 + [H] (hydrogen atom), 430
- C-H: CC(C)(C)c1[c]c(=O)c2ccccc2o1 + [H] (hydrogen atom), 484
- C-H: CC(C)(C)c1cc(=O)c2[c]cccc2o1 + [H] (hydrogen atom), 482
- C-H: CC(C)(C)c1cc(=O)c2c[c]ccc2o1 + [H] (hydrogen atom), 475
- C-H: CC(C)(C)c1cc(=O)c2cc[c]cc2o1 + [H] (hydrogen atom), 473
- C-H: CC(C)(C)c1cc(=O)c2ccc[c]c2o1 + [H] (hydrogen atom), 481